Reaction enthalpies from bond strengths, calculated (gas phase, 298.15 K, bond dissociation enthalpies in kJ/mol, machine-learned potential, ±1.8 kJ/mol)

N#CCCl + OO → O + N#CC(O)Cl; broken H-C in N#CCCl 378.4, O-O in OO 209.5; formed H-O in O 496.4, C-O in N#CC(O)Cl 354.5; ΔH 587.9 - 850.9 = -263.0 kJ/mol